Effects of one substituent, computed (gas phase, 298.15 K, ±2 kJ/mol)

Bond dissociation enthalpy

substituent: molecule; product; bond dissociation enthalpy (kJ/mol)
- amino: NC(CO)CO; NC(C[O])CO + [H]; 437
- hydroxy: glycerol, OCC(O)CO; [O]CC(O)CO + [H]; 440
- trimethylsilyl: C[Si](C)(C)C(CO)CO; C[Si](C)(C)C(C[O])CO + [H]; 440
- fluoromethyl: OCC(CO)CF; [O]CC(CO)CF + [H]; 443
- methylsulfonyl: CS(=O)(=O)C(CO)CO; CS(=O)(=O)C(C[O])CO + [H]; 452

substituent: molecule; product; bond dissociation enthalpy (kJ/mol)
- 4-methoxyphenyl: COc1ccc(C(O)C(=O)C[N+](=O)[O-])cc1; COc1ccc([CH]C(=O)C[N+](=O)[O-])cc1 + [OH]; 321
- isopropenyl: C=C(C)C(O)C(=O)C[N+](=O)[O-]; C=C(C)[CH]C(=O)C[N+](=O)[O-] + [OH]; 325
- cyclobutyl: O=C(C[N+](=O)[O-])C(O)C1CCC1; O=C([CH]C1CCC1)C[N+](=O)[O-] + [OH]; 360
- H: O=C(CO)C[N+](=O)[O-]; [CH2]C(=O)C[N+](=O)[O-] + [OH]; 367
- 2-hydroxyethyl: O=C(C[N+](=O)[O-])C(O)CCO; O=C([CH]CCO)C[N+](=O)[O-] + [OH]; 373

Proton affinity

substituent: molecule; product; proton affinity (kJ/mol)
- chloro: N#CCOC(=O)NCCl; N#CCOC(=[OH+])NCCl; 791
- mercapto: N#CCOC(=O)NCS; N#CCOC(=[OH+])NCS; 827
- cyclopropyl: N#CCOC(=O)NCC1CC1; N#CCOC(=[OH+])NCC1CC1; 840
- acetyl: CC(=O)CNC(=O)OCC#N; CC(=O)CNC(=[OH+])OCC#N; 847
- hydroxymethyl: N#CCOC(=O)NCCO; N#CCOC(=[OH+])NCCO; 873